Enthalpies of isomers of C12H12F3NO2S, computed (isolated molecules, 298.15 K, machine-learned potential, ±1.2 kJ/mol)

{"isomer": "O/N=C(\\OC(F)(F)F)c1cccc2c1CC[C@@H](S)C2", "delta_h_relative_to_the_lowest_isomer_listed_kj_per_mol": 0}
{"isomer": "O/N=C(/OC(F)(F)F)c1cccc2c1CC[C@@H](S)C2", "delta_h_relative_to_the_lowest_isomer_listed_kj_per_mol": 1}